Computed bond dissociation enthalpy by substituent (gas phase, 298.15 K, from a machine-learned potential, ±0.02 eV):

substituent: molecule; product; bond dissociation enthalpy (eV)
- formyl: CCCNC(=O)C(N)C=O; CCCN[C]=O + N[CH]C=O; 2.875
- cyano: CCCNC(=O)C(N)C#N; CCCN[C]=O + N#C[CH]N; 3.039
- phenyl: CCCNC(=O)C(N)c1ccccc1; CCCN[C]=O + N[CH]c1ccccc1; 3.048
- carbamoyl: CCCNC(=O)C(N)C(N)=O; CCCN[C]=O + N[CH]C(N)=O; 3.324
- trifluoromethyl: CCCNC(=O)C(N)C(F)(F)F; CCCN[C]=O + N[CH]C(F)(F)F; 3.405
- mercapto: CCCNC(=O)C(N)S; CCCN[C]=O + N[CH]S; 3.435
- methylthio: CCCNC(=O)C(N)SC; CCCN[C]=O + CS[CH]N; 3.465
- methylsulfonyl: CCCNC(=O)C(N)S(C)(=O)=O; CCCN[C]=O + CS(=O)(=O)[CH]N; 3.473
- tert-butyl: CCCNC(=O)C(N)C(C)(C)C; CCCN[C]=O + CC(C)(C)[CH]N; 3.550
- H: CCCNC(=O)CN; CCCN[C]=O + [CH2]N; 3.568
- cyclopropyl: CCCNC(=O)C(N)C1CC1; CCCN[C]=O + N[CH]C1CC1; 3.569
- methyl: CCCNC(=O)C(C)N; CCCN[C]=O + C[CH]N; 3.583
- isopropyl: CCCNC(=O)C(N)C(C)C; CCCN[C]=O + CC(C)[CH]N; 3.602
- dimethylamino: CCCNC(=O)C(N)N(C)C; CCCN[C]=O + CN(C)[CH]N; 3.623
- methoxy: CCCNC(=O)C(N)OC; CCCN[C]=O + CO[CH]N; 3.631
- aminomethyl: CCCNC(=O)C(N)CN; CCCN[C]=O + N[CH]CN; 3.640
- 2-oxopropyl: CCCNC(=O)C(N)CC(C)=O; CCCN[C]=O + CC(=O)C[CH]N; 3.648
- benzyl: CCCNC(=O)C(N)Cc1ccccc1; CCCN[C]=O + N[CH]Cc1ccccc1; 3.668
- acetamido: CCCNC(=O)C(N)NC(C)=O; CCCN[C]=O + CC(=O)N[CH]N; 3.758
- hydroxy: CCCNC(=O)C(N)O; CCCN[C]=O + N[CH]O; 3.804